Enthalpies of homolysis (computed, gas phase, 298.15 K, some bonds left out, from a machine-learned potential, ±2 kJ/mol)

OOCC=CB(O)O:

bond: radicals formed | enthalpy of homolysis (kJ/mol)
O-O: [OH] + [O]CC=CB(O)O | 191.4
C-O: [O]O + [CH2]C=CB(O)O | 228.4
C-B: [CH]=CCOO + O[B]O | 492.0
B-O: O[B]C=CCOO + [OH] | 624.9
O-H: [O]OCC=CB(O)O + [H] | 359.0
C-H: OOC[C]=CB(O)O + [H] | 446.8
C-H: OOCC=[C]B(O)O + [H] | 439.4
O-H: [O]B(O)C=CCOO + [H] | 486.0

O=C(NCCO)C(CO)CCc1ccccc1:

C-N: O=[C]C(CO)CCc1ccccc1 + [NH]CCO | 410.7
C-N: [NH]C(=O)C(CO)CCc1ccccc1 + [CH2]CO | 413.7
C-C: [CH2]NC(=O)C(CO)CCc1ccccc1 + [CH2]O | 334.2
C-O: [CH2]CNC(=O)C(CO)CCc1ccccc1 + [OH] | 401.6
C-C: O=[C]NCCO + OC[CH]CCc1ccccc1 | 376.5
C-C: O=C([CH]CCc1ccccc1)NCCO + [CH2]O | 338.1
C-O: [CH2]C(CCc1ccccc1)C(=O)NCCO + [OH] | 400.9
C-C: O=C([CH]CO)NCCO + [CH2]Cc1ccccc1 | 356.2
C-C: [CH2]C(CO)C(=O)NCCO + [CH2]c1ccccc1 | 323.4
C-C: [CH2]CC(CO)C(=O)NCCO + [c]1ccccc1 | 430.8
N-H: O=C([N]CCO)C(CO)CCc1ccccc1 + [H] | 449.5
C-H: O=C(N[CH]CO)C(CO)CCc1ccccc1 + [H] | 392.1
C-H: O=C(NC[CH]O)C(CO)CCc1ccccc1 + [H] | 389.1
O-H: [O]CCNC(=O)C(CO)CCc1ccccc1 + [H] | 443.4
C-H: O=C(NCCO)[C](CO)CCc1ccccc1 + [H] | 387.2
C-H: O=C(NCCO)C([CH]O)CCc1ccccc1 + [H] | 401.1
O-H: [O]CC(CCc1ccccc1)C(=O)NCCO + [H] | 444.8
C-H: O=C(NCCO)C([CH]Cc1ccccc1)CO + [H] | 417.5
C-H: O=C(NCCO)C(CO)C[CH]c1ccccc1 + [H] | 368.5
C-H: O=C(NCCO)C(CO)CCc1[c]cccc1 + [H] | 461.6
C-H: O=C(NCCO)C(CO)CCc1c[c]ccc1 + [H] | 470.6
C-H: O=C(NCCO)C(CO)CCc1cc[c]cc1 + [H] | 471.6

CC(=O)NC1CC(F)CCC1C(C)C:

C-C: [CH3] + CC(C)C1CCC(F)CC1N[C]=O | 373.3
C-N: C[C]=O + CC(C)C1CCC(F)CC1[NH] | 410.3
C-N: CC([NH])=O + CC(C)C1[CH]CC(F)CC1 | 404.5
C-F: CC(=O)NC1C[CH]CCC1C(C)C + [F] | 484.9
C-C: CC(=O)NC1[CH]CCC(F)C1 + C[CH]C | 363.9
C-C: C[CH]C1CCC(F)CC1NC(C)=O + [CH3] | 369.8
C-H: [CH2]C(=O)NC1CC(F)CCC1C(C)C + [H] | 417.1
N-H: CC(=O)[N]C1CC(F)CCC1C(C)C + [H] | 450.6
C-H: CC(=O)N[C]1CC(F)CCC1C(C)C + [H] | 406.8
C-H: CC(=O)NC1[CH]C(F)CCC1C(C)C + [H] | 424.2
C-H: CC(=O)NC1C[C](F)CCC1C(C)C + [H] | 415.5
C-H: CC(=O)NC1CC(F)[CH]CC1C(C)C + [H] | 424.8
C-H: CC(=O)NC1CC(F)C[CH]C1C(C)C + [H] | 417.1
C-H: CC(=O)NC1CC(F)CC[C]1C(C)C + [H] | 413.8
C-H: C[C](C)C1CCC(F)CC1NC(C)=O + [H] | 405.8
C-H: [CH2]C(C)C1CCC(F)CC1NC(C)=O + [H] | 428.2

COCC(O)C(O)C=O:

C-O: [CH3] + [O]CC(O)C(O)C=O | 352.7
C-O: C[O] + [CH2]C(O)C(O)C=O | 363.2
C-C: [CH2]OC + O=CC(O)[CH]O | 351.1
C-O: COC[CH]C(O)C=O + [OH] | 407.8
C-C: COC[CH]O + O=C[CH]O | 286.1
C-O: COCC(O)[CH]C=O + [OH] | 374.1
C-C: COCC(O)[CH]O + [CH]=O | 336.2
C-H: [CH2]OCC(O)C(O)C=O + [H] | 406.4
C-H: CO[CH]C(O)C(O)C=O + [H] | 405.5
C-H: COC[C](O)C(O)C=O + [H] | 399.7
O-H: COCC([O])C(O)C=O + [H] | 451.6
C-H: COCC(O)[C](O)C=O + [H] | 339.5
O-H: COCC(O)C([O])C=O + [H] | 462.1
C-H: COCC(O)C(O)[C]=O + [H] | 387.1